**Bond dissociation enthalpies (computed, isolated molecules, 298.15 K, ±1.8 kJ/mol)**

**COC(=O)C=CCl**

bond: radicals formed; bond dissociation enthalpy (kJ/mol)
C-O: [CH3] (methyl radical) + [O]C(=O)C=CCl; 372
C-Cl: [CH]=CC(=O)OC + [Cl] (chlorine atom); 401
C-H: [CH2]OC(=O)C=CCl + [H] (hydrogen atom); 415
C-O: C[O] (methoxy radical) + O=[C]C=CCl; 419
C-C: CO[C]=O + [CH]=CCl; 444
C-H: COC(=O)C=[C]Cl + [H] (hydrogen atom); 460
C-H: COC(=O)[C]=CCl + [H] (hydrogen atom); 479

**N#CC(Cl)CO**

C-Cl: N#C[CH]CO + [Cl] (chlorine atom); 307
C-C: N#C[CH]Cl + [CH2]O; 329
C-H: N#C[C](Cl)CO + [H] (hydrogen atom); 381
C-H: N#CC(Cl)[CH]O + [H] (hydrogen atom); 398
C-O: [CH2]C(Cl)C#N + [OH] (hydroxyl radical); 399
O-H: N#CC(Cl)C[O] + [H] (hydrogen atom); 451
C-C: [C]#N + OC[CH]Cl; 474

**CON1CCC(C#N)C1**

N-O: C[O] (methoxy radical) + N#CC1CC[N]C1; 221
C-O: [CH3] (methyl radical) + N#CC1CCN([O])C1; 230
C-H: CON1CC[C](C#N)C1 + [H] (hydrogen atom); 376
C-H: CON1[CH]CC(C#N)C1 + [H] (hydrogen atom); 397
C-H: CON1[CH]C(C#N)CC1 + [H] (hydrogen atom); 398
C-H: [CH2]ON1CCC(C#N)C1 + [H] (hydrogen atom); 405
C-H: CON1C[CH]C(C#N)C1 + [H] (hydrogen atom); 415
C-C: CON1C[CH]CC1 + [C]#N; 498